**Calculated conformers (gas phase, atoms numbered as in the SMILES, hydrogens last, machine-learned potential, ±0.4 kJ/mol)**

**C=CCCC(=O)/C=C(\O)NC(C)=O**

conformer: shape, relative energy (kJ/mol)
1: C1-C2-C3-C4 -112°; C2-C3-C4-C5 67°; C3-C4-C5-O6 50°; C4-C5-C7-C8 -179°; C7-C8-O9-H22 0°; hydrogen bond O9-H···O6 1.53 Å, 0.00
2: C1-C2-C3-C4 -118°; C2-C3-C4-C5 -178°; C3-C4-C5-O6 3°; C4-C5-C7-C8 179°; C7-C8-O9-H22 0°; hydrogen bond O9-H···O6 1.56 Å, 0.44
3: C1-C2-C3-C4 -1°; C2-C3-C4-C5 -179°; C3-C4-C5-O6 -9°; C4-C5-C7-C8 180°; C7-C8-O9-H22 0°; hydrogen bond O9-H···O6 1.56 Å, 1.59
4: C1-C2-C3-C4 -117°; C2-C3-C4-C5 -180°; C3-C4-C5-O6 -79°; C4-C5-C7-C8 -178°; C7-C8-O9-H22 0°; hydrogen bond O9-H···O6 1.53 Å, 1.67
5: C1-C2-C3-C4 1°; C2-C3-C4-C5 179°; C3-C4-C5-O6 -92°; C4-C5-C7-C8 -178°; C7-C8-O9-H22 0°; hydrogen bond O9-H···O6 1.54 Å, 2.27

**CN[C@H](Br)C(=O)c1nnc([C@H](C(=O)O)[C@H](OC)C(N)=O)cc1Br**

1: C1-N2-C3-Br4 -64°; N2-C3-C5-O6 16°; C3-C5-C7-N8 39°; N9-C10-C11-C12 -135°; C10-C11-C12-O13 -138°, 0.00
2: C1-N2-C3-Br4 -64°; N2-C3-C5-O6 16°; C3-C5-C7-N8 39°; N9-C10-C11-C12 -112°; C10-C11-C12-O13 118°, 9.95
3: C1-N2-C3-Br4 -66°; N2-C3-C5-O6 -124°; C3-C5-C7-N8 -43°; N9-C10-C11-C12 -116°; C10-C11-C12-O13 -94°; hydrogen bond N2-H···N8 2.09 Å; hydrogen bond N19-H···O13 2.24 Å, 20.33
4: C1-N2-C3-Br4 -154°; N2-C3-C5-O6 12°; C3-C5-C7-N8 42°; N9-C10-C11-C12 -122°; C10-C11-C12-O13 -55°, 32.35
5: C1-N2-C3-Br4 57°; N2-C3-C5-O6 107°; C3-C5-C7-N8 -45°; N9-C10-C11-C12 -121°; C10-C11-C12-O13 -55°, 32.55

**C=CC/C=C/c1cccc(CF)c1**

1: C1-C2-C3-C4 -117°; C2-C3-C4-C5 -117°; C4-C5-C6-C7 173°; C9-C10-C11-F12 -179°, 0.00
2: C1-C2-C3-C4 -117°; C2-C3-C4-C5 -119°; C4-C5-C6-C7 176°; C9-C10-C11-F12 -43°, 0.17
3: C1-C2-C3-C4 117°; C2-C3-C4-C5 117°; C4-C5-C6-C7 13°; C9-C10-C11-F12 176°, 0.42
4: C1-C2-C3-C4 -8°; C2-C3-C4-C5 117°; C4-C5-C6-C7 -169°; C9-C10-C11-F12 -163°, 0.67
5: C1-C2-C3-C4 117°; C2-C3-C4-C5 -13°; C4-C5-C6-C7 164°; C9-C10-C11-F12 -136°, 1.03

**C=CC/C=C\c1cccc(CF)c1**

1: C1-C2-C3-C4 9°; C2-C3-C4-C5 -104°; C4-C5-C6-C7 -142°; C9-C10-C11-F12 12°, 0.00
2: C1-C2-C3-C4 10°; C2-C3-C4-C5 -105°; C4-C5-C6-C7 39°; C9-C10-C11-F12 9°, 0.87
3: C1-C2-C3-C4 129°; C2-C3-C4-C5 -109°; C4-C5-C6-C7 -140°; C9-C10-C11-F12 -19°, 2.95
4: C1-C2-C3-C4 -116°; C2-C3-C4-C5 -109°; C4-C5-C6-C7 -140°; C9-C10-C11-F12 -178°, 3.67
5: C1-C2-C3-C4 -118°; C2-C3-C4-C5 -109°; C4-C5-C6-C7 42°; C9-C10-C11-F12 178°, 4.16

**O=C(O)C/C=N/C[C@H]1CO1**

1: O1-C2-O3-H11 177°; O1-C2-C4-C5 -172°; C2-C4-C5-N6 -8°; C5-N6-C7-C8 107°; N6-C7-C8-C9 -146°; hydrogen bond O3-H···N6 1.74 Å, 0.00
2: O1-C2-O3-H11 0°; O1-C2-C4-C5 -2°; C2-C4-C5-N6 -127°; C5-N6-C7-C8 113°; N6-C7-C8-C9 -149°, 4.00
3: O1-C2-O3-H11 179°; O1-C2-C4-C5 -178°; C2-C4-C5-N6 -2°; C5-N6-C7-C8 119°; N6-C7-C8-C9 91°; hydrogen bond O3-H···N6 1.74 Å, 4.15
4: O1-C2-O3-H11 1°; O1-C2-C4-C5 -1°; C2-C4-C5-N6 -124°; C5-N6-C7-C8 -118°; N6-C7-C8-C9 96°, 6.15

**CSC(C)(C)CO**

1: C1-S2-C3-C4 -55°; S2-C3-C6-O7 56°; C3-C6-O7-H19 -47°, 0.00
2: C1-S2-C3-C4 79°; S2-C3-C6-O7 67°; C3-C6-O7-H19 -53°, 5.97
3: C1-S2-C3-C4 -53°; S2-C3-C6-O7 180°; C3-C6-O7-H19 -77°, 10.15
4: C1-S2-C3-C4 164°; S2-C3-C6-O7 67°; C3-C6-O7-H19 -177°, 12.15
5: C1-S2-C3-C4 62°; S2-C3-C6-O7 180°; C3-C6-O7-H19 180°, 13.36